Bonds broken and formed (computed, gas phase, 298.15 K, bond dissociation enthalpies in kcal/mol, from a machine-learned potential, ±0.5 kcal/mol)

CCNCOC(C)=O + Cl -> CC(=O)OCNCl + CC
Broken: N-C in CCNCOC(C)=O 86.8, Cl-H in Cl 103.0
Formed: N-Cl in CC(=O)OCNCl 62.0, C-H in CC 101.0
ΔH = 189.8 - 163.0 = 26.8 kcal/mol

CC(=O)NCC(=O)Br + O -> CC(=O)O + NCC(=O)Br
Broken: C-N in CC(=O)NCC(=O)Br 96.3, O-H in O 118.6
Formed: C-O in CC(=O)O 109.3, N-H in NCC(=O)Br 102.3
ΔH = 214.9 - 211.6 = 3.3 kcal/mol

C=CCC(=O)NCCl + O -> C=CCC(=O)NCO + Cl
Broken: C-Cl in C=CCC(=O)NCCl 78.1, O-H in O 118.6
Formed: C-O in C=CCC(=O)NCO 92.7, Cl-H in Cl 103.0
ΔH = 196.7 - 195.7 = 1.0 kcal/mol